Computed electron affinities of radicals (isolated molecules, 298.15 K, ±2 kJ/mol):

radical: anion, electron affinity (kJ/mol)
- C[CH]S(=O)(=O)NCCN: C[CH-]S(=O)(=O)NCCN, 183
- C[CH]S(=O)(=O)NCN(C)C: C[CH-]S(=O)(=O)NCN(C)C, 187
- C[CH]S(=O)(=O)NCF: C[CH-]S(=O)(=O)NCF, 196
- C[CH]S(=O)(=O)NCC=O: C[CH-]S(=O)(=O)NCC=O, 201
- C[CH]S(=O)(=O)NCCl: C[CH-]S(=O)(=O)NCCl, 203
- [CH2]S(=O)(=O)NCC: [CH2-]S(=O)(=O)NCC, 207
- CCS(=O)(=O)N[CH]C(N)=O: CCS(=O)(=O)N[CH-]C(N)=O, 217
- CCNS(=O)(=O)[CH]c1ccccc1: CCNS(=O)(=O)[CH-]c1ccccc1, 218
- CCS(=O)(=O)N[CH]C=O: CCS(=O)(=O)N[CH-]C=O, 224
- C[CH]S(=O)(=O)NCC(N)=O: C[CH-]S(=O)(=O)NCC(N)=O, 229
- CC[N]S(C)(=O)=O: CC[N-]S(C)(=O)=O, 273
- CC[N]S(=O)(=O)Cc1ccccc1: CC[N-]S(=O)(=O)Cc1ccccc1, 290
- CCS(=O)(=O)[N]CN(C)C: CCS(=O)(=O)[N-]CN(C)C, 292
- CCS(=O)(=O)[N]CCN: CCS(=O)(=O)[N-]CCN, 299
- CCS(=O)(=O)[N]CC=O: CCS(=O)(=O)[N-]CC=O, 324
- CCS(=O)(=O)[N]CC(N)=O: CCS(=O)(=O)[N-]CC(N)=O, 330
- CCS(=O)(=O)[N]CF: CCS(=O)(=O)[N-]CF, 336
- CCS(=O)(=O)NCC([NH])=O: CCS(=O)(=O)NCC([NH-])=O, 358